Conformers (computed, gas phase, atoms numbered as in the SMILES, hydrogens last, ±0.1 kcal/mol):

C1CC[C@@H]2NCC[C@H]3CCCC[C@]32CC1:

conformer  shape                                                                                                                                      energy above the lowest (kcal/mol)
1          C3 on C4 equatorial; C9 on C8 axial; C12 on C13 equatorial; C14 on C13 axial; C7 on C8 equatorial; C14 on C13 equatorial; C4 on C13 axial  0.00
2          C3 on C4 axial; C9 on C8 equatorial; C12 on C13 axial; C14 on C13 equatorial; C7 on C8 axial; C14 on C13 axial; C4 on C13 equatorial       0.90
3          differs in other angles                                                                                                                    2.53
4          differs in other angles                                                                                                                    5.56

C1CC[C@@H]2NCC[C@@H]3SCC[C@@]23CSC1:

conformer  shape                                                                              energy above the lowest (kcal/mol)
1          C3 on C4 equatorial; S9 on C8 equatorial; C11 on C12 equatorial; C13 on C12 axial  0.00
2          C3 on C4 equatorial; S9 on C8 equatorial; C11 on C12 equatorial; C13 on C12 axial  2.39
3          differs in other angles                                                            3.18
4          C3 on C4 equatorial; S9 on C8 equatorial; C11 on C12 equatorial; C13 on C12 axial  4.90

C1CC[C@@H]2NCC[C@H]3SCC[C@]23CSC1:

conformer  shape                    energy above the lowest (kcal/mol)
1          differs in other angles  0.00
2          differs in other angles  3.54

C1CC[C@@H]2NCCC[C@@H]2C1:

conformer  shape                                                                      energy above the lowest (kcal/mol)
1          N5 on C4 axial; C8 on C9 equatorial; C3 on C4 equatorial; C10 on C9 axial  0.00
2          N5 on C4 axial; C8 on C9 equatorial; C3 on C4 equatorial; C10 on C9 axial  1.23
3          differs in other angles                                                    6.79
4          differs in other angles                                                    7.74

C1CC[C@@H]2NCCC[C@H]2C1:

conformer  shape                                                                                energy above the lowest (kcal/mol)
1          N5 on C4 equatorial; C8 on C9 equatorial; C3 on C4 equatorial; C10 on C9 equatorial  0.00
2          N5 on C4 equatorial; C8 on C9 equatorial; C3 on C4 equatorial; C10 on C9 equatorial  0.82
3          differs in other angles                                                              6.55
4          differs in other angles                                                              7.22

C1CC[C@@H]2NCCC[C@@H]2C[C@@H](Oc2nnn[nH]2)C1:

conformer  shape                                                                            energy above the lowest (kcal/mol)
1          C10-C11-O12-C13 -77°; C11-O12-C13-N14 -4°; C3 on C4 equatorial; C10 on C9 axial  0.00
2          C10-C11-O12-C13 -156°; C11-O12-C13-N14 3°; C3 on C4 equatorial; C10 on C9 axial  0.30
3          C10-C11-O12-C13 63°; C11-O12-C13-N14 2°; C3 on C4 equatorial; C10 on C9 axial    1.66